Isomers (calculated, gas phase, 298.15 K)

C10H14O2 (±0.9 kJ/mol):

isomer	ΔH relative to the lowest isomer listed (kJ/mol)
O=C[C@H]1C[C@H](C2CC2)CCC1=O	0.0
O=C[C@H]1C[C@@H](C2CC2)CCC1=O	0.8

C20H29NO3 (±4 kJ/mol):

isomer	ΔH relative to the lowest isomer listed (kJ/mol)
C#C[C@]1(CC[C@H](C)c2ccc([N+](=O)[O-])o2)CCC[C@H](C(C)C)CC1	596.6
N[C@]12CC[C@H](Cc3ccc(CCO)cc3)C[C@@H]1C[C@H](C(=O)O)CC2	0.0

C21H30N2O (±4 kJ/mol):

isomer	ΔH relative to the lowest isomer listed (kJ/mol)
Cc1cc(/C=N/O)cc(CC2(C(C)(C)CC#N)CCCCCC2)c1	177.0
CCCc1ccnnc1[C@H](CCc1ccc(CO)cc1)C(C)(C)C	97.6
C#C[C@H]1C[C@H](C(C)C)CCC[C@H]1COc1ccc2c(c1)CNCN2	238.3
CC(C)c1cc2cccc([C@H](CN)[C@]3(CO)CC[C@H](C)C3)c2cn1	0.0

C16H25F3OS2 (±1.3 kJ/mol):

isomer	ΔH relative to the lowest isomer listed (kJ/mol)
FC(F)(F)O[C@H]([C@H]1CCC[C@H]2CCSCC[C@@H]21)[C@@H]1CCCS1	0.0
FC(F)(F)O[C@H]([C@H]1CCC[C@H]2CCSCC[C@H]21)[C@@H]1CCCS1	23.2
FC(F)(F)O[C@H]([C@H]1CCC[C@@H]2CCSCC[C@H]21)[C@H]1CCCS1	7.3
FC(F)(F)O[C@H]([C@H]1CCC[C@H]2CCSCC[C@@H]21)[C@H]1CCCS1	5.6

C4H6N2O6 (±2 kJ/mol):

isomer	ΔH relative to the lowest isomer listed (kJ/mol)
O=C(C[C@H](O)[N+](=O)[O-])C[N+](=O)[O-]	373.0
NC(=O)[C@H](O)C(=O)OC[N+](=O)[O-]	44.1
N[C@H](C(=O)O)C(=O)OC[N+](=O)[O-]	47.1
O=C(O)COC(=O)NC[N+](=O)[O-]	0.3
O=C(O)CNC(=O)CO[N+](=O)[O-]	135.8
O=C(O)CNC(=O)OC[N+](=O)[O-]	0.0

C15H20O4S (±1.3 kJ/mol):

isomer	ΔH relative to the lowest isomer listed (kJ/mol)
COC(=O)[C@]1(C=O)C[C@H]2[C@@H](C[C@H]3C[C@H](C=O)CS3)C[C@H]21	0.0
COC(=O)[C@]1(C=O)C[C@H]2[C@H](C[C@H]3C[C@H](C=O)CS3)C[C@H]21	1.6

C7H10O3 (±1.9 kJ/mol):

isomer	ΔH relative to the lowest isomer listed (kJ/mol)
CC(=O)C[C@H]1O[C@@H]1C(C)=O	145.3
C=C(C)[C@H]1O[C@@H]1OC(C)=O	153.0
O=C(O)[C@H]1O[C@@H]1C1CCC1	166.0
C=CC[C@H]1O[C@@H]1CC(=O)O	139.7
COC(=O)[C@H]1O[C@@H]1C1CC1	218.3
CC(=O)C[C@H]1COC(=O)C1	0.0
C=CCOC(=O)C[C@H]1CO1	197.8
C=C[C@H](C)OC(=O)CC=O	94.2
C=C(C)[C@H]1O[C@@H]1C(=O)OC	182.1
CC(=O)O[C@H]1O[C@@H]1C1CC1	189.9
CC(=O)C[C@H]1O[C@H]1[C@@H]1CO1	265.0
C=CC[C@H]1O[C@@H]1OC(C)=O	167.6

C6H7N3O2 (±0.9 kJ/mol):

isomer	ΔH relative to the lowest isomer listed (kJ/mol)
COc1ccnnc1/C=N\O	0.0
COc1ccnnc1/C=N/O	6.2